# Computed reaction thermochemistry (isolated molecules, 298.15 K, ±0.9 kcal/mol)

| reaction | ΔH (kcal/mol) |
| --- | --- |
| COCC(=O)OC(C)CCc1ccccc1 + chlorine, ClCl ⇌ COCC(=O)OC(C)CCc1ccc(Cl)cc1 + hydrogen chloride, Cl | -28.9 |
| COCC(=O)OC(C)CCc1ccccc1 + nitric acid, O[N+](=O)[O-] ⇌ COCC(=O)OC(C)CCc1ccc([N+](=O)[O-])cc1 + water, O | -29.3 |
| COCC(=O)OC(C)CCc1ccccc1 + chlorine, ClCl ⇌ COCC(=O)OC(C)C(Cl)Cc1ccccc1 + hydrogen chloride, Cl | -29.3 |
| COCC(=O)OC(C)CCc1ccccc1 + water, O ⇌ CC(O)CCc1ccccc1 + COCC(=O)O | 5.2 |